Isomers of C4H8S2, calculated (gas phase, 298.15 K, from a machine-learned potential, ±0.3 kcal/mol)

isomer: ΔH relative to the lowest isomer listed (kcal/mol)
- C1CSCSC1: 0.0
- CCCC(=S)S: 5.6
- CSC/C=C\S: 14.8